**Bond lengths and angles of CC(=O)Oc1ccc2ccc(C(C)(C)C)nc2c1, computed (isolated molecules, atoms numbered as in the SMILES, hydrogens last)**

bond: length (Å)
- C1-C2: 1.498
- C2=O3: 1.198
- C2-O4: 1.363
- O4-C5: 1.392
- C5:C6: 1.409
- C6:C7: 1.370
- C7:C8: 1.415
- C8:C9: 1.414
- C9:C10: 1.365
- C10:C11: 1.425
- C11-C12: 1.522
- C12-C13: 1.533
- C12-C14: 1.524
- C12-C15: 1.533
- C11:N16: 1.314
- N16:C17: 1.365
- C17:C18: 1.414
- C18:C5: 1.366
- C17:C8: 1.413
- C1-H19: 1.088
- C1-H20: 1.084
- C1-H21: 1.088
- C6-H22: 1.079
- C7-H23: 1.082
- C9-H24: 1.082
- C10-H25: 1.080
- C13-H26: 1.090
- C13-H27: 1.091
- C13-H28: 1.090
- C14-H29: 1.088
- C14-H30: 1.088
- C14-H31: 1.091
- C15-H32: 1.090
- C15-H33: 1.090
- C15-H34: 1.091
- C18-H35: 1.080

angle: value (degrees)
- C1-C2-O3: 126.3
- C1-C2-O4: 109.9
- O3-C2-O4: 123.8
- C2-O4-C5: 117.5
- O4-C5-C6: 120.1
- O4-C5-C18: 117.7
- C6-C5-C18: 122.2
- C5-C6-C7: 119.0
- C6-C7-C8: 120.7
- C7-C8-C9: 123.3
- C7-C8-C17: 119.5
- C9-C8-C17: 117.2
- C8-C9-C10: 119.3
- C9-C10-C11: 119.7